Computed conformers (gas phase, atoms numbered as in the SMILES, hydrogens last, from a machine-learned potential, ±0.1 kcal/mol):

C[Si](C)(C)c1cc(N)c(CSC2CCCCCC2)c2[nH]cnc12

conformer  shape                                                                                                 ΔE (kcal/mol)
1          C1-Si2-C5-C6 1°; C6-C7-N8-H34 13°; C7-C9-C10-S11 -128°; C9-C10-S11-C12 42°; C10-S11-C12-C13 -172°     0.00
2          C1-Si2-C5-C6 118°; C6-C7-N8-H34 14°; C7-C9-C10-S11 -130°; C9-C10-S11-C12 42°; C10-S11-C12-C13 -180°   0.19
3          C1-Si2-C5-C6 -1°; C6-C7-N8-H34 -144°; C7-C9-C10-S11 -63°; C9-C10-S11-C12 -45°; C10-S11-C12-C13 168°   1.31
4          C1-Si2-C5-C6 -120°; C6-C7-N8-H34 -15°; C7-C9-C10-S11 -65°; C9-C10-S11-C12 -46°; C10-S11-C12-C13 161°  1.34
5          C1-Si2-C5-C6 123°; C6-C7-N8-H34 14°; C7-C9-C10-S11 65°; C9-C10-S11-C12 51°; C10-S11-C12-C13 -73°      1.95

NC/C=C/C=C\CF

conformer  shape                                                                    ΔE (kcal/mol)
1          H9-N1-C2-C3 69°; N1-C2-C3-C4 7°; C3-C4-C5-C6 -177°; C5-C6-C7-F8 -127°    0.00
2          H9-N1-C2-C3 175°; N1-C2-C3-C4 125°; C3-C4-C5-C6 179°; C5-C6-C7-F8 129°   0.10
3          H9-N1-C2-C3 -59°; N1-C2-C3-C4 1°; C3-C4-C5-C6 179°; C5-C6-C7-F8 131°     0.16
4          H9-N1-C2-C3 -66°; N1-C2-C3-C4 -117°; C3-C4-C5-C6 178°; C5-C6-C7-F8 129°  0.20
5          H9-N1-C2-C3 65°; N1-C2-C3-C4 -124°; C3-C4-C5-C6 180°; C5-C6-C7-F8 0°     1.03

NC/C=C\C=C/CF

conformer  shape                                                                    ΔE (kcal/mol)
1          H9-N1-C2-C3 -55°; N1-C2-C3-C4 116°; C3-C4-C5-C6 177°; C5-C6-C7-F8 127°   0.00
2          H9-N1-C2-C3 66°; N1-C2-C3-C4 -124°; C3-C4-C5-C6 -179°; C5-C6-C7-F8 135°  0.04
3          H9-N1-C2-C3 -62°; N1-C2-C3-C4 -115°; C3-C4-C5-C6 178°; C5-C6-C7-F8 132°  0.06
4          H9-N1-C2-C3 177°; N1-C2-C3-C4 124°; C3-C4-C5-C6 179°; C5-C6-C7-F8 -3°    1.28
5          H9-N1-C2-C3 82°; N1-C2-C3-C4 -123°; C3-C4-C5-C6 65°; C5-C6-C7-F8 -108°   1.40

NC/C=C\C=C\CF

conformer  shape                                                                    ΔE (kcal/mol)
1          H9-N1-C2-C3 176°; N1-C2-C3-C4 125°; C3-C4-C5-C6 178°; C5-C6-C7-F8 -122°  0.00
2          H9-N1-C2-C3 -61°; N1-C2-C3-C4 -23°; C3-C4-C5-C6 -180°; C5-C6-C7-F8 120°  1.44
3          H9-N1-C2-C3 -68°; N1-C2-C3-C4 141°; C3-C4-C5-C6 39°; C5-C6-C7-F8 118°    2.42
4          H9-N1-C2-C3 -63°; N1-C2-C3-C4 -133°; C3-C4-C5-C6 -39°; C5-C6-C7-F8 123°  2.66
5          H9-N1-C2-C3 58°; N1-C2-C3-C4 1°; C3-C4-C5-C6 -178°; C5-C6-C7-F8 122°     3.02